Calculated deprotonation enthalpies (isolated molecules, 298.15 K, ±2 kJ/mol)

CNc1nonc1NN:

ion formed	atom	deprotonation enthalpy (kJ/mol)
C[N-]c1nonc1NN	N	1462
CNc1nonc1[N-]N	N	1467
CNc1nonc1N[NH-]	N	1525

CS(=O)(=O)CCC[N+](=O)[O-]:

ion formed	atom	deprotonation enthalpy (kJ/mol)
CS(=O)(=O)CC[CH-][N+](=O)[O-]	C	1422
CS(=O)(=O)[CH-]CC[N+](=O)[O-]	C	1486
[CH2-]S(=O)(=O)CCC[N+](=O)[O-]	C	1493

CC(=O)C1CC(Br)CCC1[N+](=O)[O-]:

ion formed	atom	deprotonation enthalpy (kJ/mol)
CC(=O)C1CC(Br)CC[C-]1[N+](=O)[O-]	C	1431
CC(=O)[C-]1CC(Br)CCC1[N+](=O)[O-]	C	1449
[CH2-]C(=O)C1CC(Br)CCC1[N+](=O)[O-]	C	1476

CSCN(C)C(=O)CCN:

ion formed	atom	deprotonation enthalpy (kJ/mol)
CSCN(C)C(=O)[CH-]CN	C	1532
CSCN(C)C(=O)CC[NH-]	N	1606

O=CC(CS)c1cccs1:

ion formed	atom	deprotonation enthalpy (kJ/mol)
O=C[C-](CS)c1cccs1	C	1423
O=CC(C[S-])c1cccs1	S	1436